**Computed vibrations (isolated molecules, harmonic)**

CC(C)(C)CC(=O)Nc1cccc(F)c1, C12H16FNO:

Harmonic vibrations (cm^-1): 16, 32, 41, 77, 144, 174, 223, 239, 246, 267, 284, 289, 315, 322, 364, 392, 416, 435, 456, 461, 524, 535, 554, 613, 655, 695, 730, 783, 784, 811, 880, 909, 916, 932, 953, 954, 965, 979, 983, 994, 1019, 1056, 1065, 1103, 1140, 1169, 1194, 1236, 1267, 1280, 1285, 1311, 1323, 1350, 1356, 1403, 1409, 1434, 1479, 1484, 1487, 1490, 1493, 1513, 1514, 1520, 1523, 1569, 1652, 1663, 1753, 3019, 3024, 3032, 3036, 3093, 3100, 3104, 3105, 3108, 3111, 3129, 3176, 3203, 3225, 3263, 3638
Zero-point energy: 683.3 kJ/mol
Entropy at 298.15 K (vibrations below 60 cm^-1 counted as 60): 505.4 J/(mol K)
Rotational constants (GHz): 1.404, 0.272, 0.246

CC(C)(C)c1cccc(NC(=O)CC#N)c1, C13H16N2O:

Harmonic vibrations (cm^-1): 21, 37, 62, 79, 84, 118, 126, 232, 234, 257, 273, 300, 319, 324, 337, 343, 347, 383, 387, 469, 473, 506, 533, 548, 554, 621, 653, 678, 716, 730, 799, 844, 906, 932, 938, 948, 948, 956, 963, 964, 989, 989, 1015, 1049, 1055, 1118, 1145, 1195, 1232, 1234, 1246, 1247, 1279, 1306, 1312, 1333, 1358, 1401, 1402, 1431, 1453, 1470, 1488, 1492, 1497, 1510, 1513, 1518, 1528, 1595, 1644, 1661, 1758, 2295, 3028, 3029, 3033, 3084, 3103, 3104, 3109, 3110, 3116, 3120, 3133, 3171, 3195, 3218, 3252, 3595
Zero-point energy: 700.4 kJ/mol
Entropy at 298.15 K (vibrations below 60 cm^-1 counted as 60): 529.0 J/(mol K)
Rotational constants (GHz): 1.094, 0.273, 0.230

CC(C)(C)c1cccc(NC(=O)CC(F)(F)F)c1, C13H16F3NO:

Harmonic vibrations (cm^-1): 15, 31, 37, 59, 69, 106, 114, 137, 230, 233, 251, 260, 278, 318, 324, 335, 338, 348, 374, 387, 403, 470, 475, 502, 535, 539, 552, 573, 611, 640, 687, 702, 716, 769, 797, 844, 866, 902, 930, 932, 948, 957, 964, 968, 982, 986, 1015, 1049, 1055, 1097, 1119, 1145, 1190, 1195, 1241, 1246, 1248, 1270, 1291, 1302, 1322, 1337, 1358, 1384, 1401, 1402, 1430, 1469, 1471, 1487, 1492, 1497, 1510, 1513, 1517, 1528, 1593, 1644, 1660, 1761, 3028, 3028, 3033, 3086, 3102, 3104, 3109, 3110, 3117, 3120, 3162, 3169, 3194, 3219, 3252, 3628
Zero-point energy: 718.9 kJ/mol
Entropy at 298.15 K (vibrations below 60 cm^-1 counted as 60): 562.4 J/(mol K)
Rotational constants (GHz): 0.943, 0.181, 0.164

CC(C)(C)c1cccc(NC(=O)CC2CC2)c1, C15H21NO:

Harmonic vibrations (cm^-1): 19, 35, 60, 64, 73, 108, 122, 148, 232, 236, 257, 269, 282, 317, 324, 326, 335, 343, 377, 387, 444, 472, 484, 526, 537, 585, 618, 653, 683, 716, 731, 791, 796, 822, 836, 850, 899, 910, 934, 939, 948, 951, 958, 964, 984, 984, 1014, 1023, 1049, 1054, 1055, 1085, 1117, 1143, 1144, 1156, 1192, 1207, 1226, 1238, 1246, 1247, 1266, 1282, 1308, 1316, 1331, 1356, 1400, 1401, 1424, 1430, 1463, 1469, 1476, 1487, 1492, 1496, 1510, 1513, 1514, 1518, 1527, 1581, 1641, 1657, 1748, 3027, 3028, 3032, 3039, 3101, 3102, 3105, 3109, 3109, 3117, 3120, 3137, 3150, 3160, 3165, 3191, 3218, 3226, 3244, 3249, 3613
Zero-point energy: 869.6 kJ/mol
Entropy at 298.15 K (vibrations below 60 cm^-1 counted as 60): 553.3 J/(mol K)
Rotational constants (GHz): 1.058, 0.217, 0.189

CC(C)(C)c1cccc(NC(=O)CC=O)c1, C13H17NO2:

Harmonic vibrations (cm^-1): 22, 32, 45, 76, 90, 117, 134, 154, 234, 246, 259, 278, 318, 324, 330, 338, 341, 385, 387, 469, 474, 502, 528, 536, 628, 636, 699, 715, 762, 773, 786, 801, 850, 905, 909, 933, 948, 954, 960, 964, 987, 1003, 1016, 1044, 1050, 1055, 1118, 1144, 1194, 1242, 1245, 1246, 1250, 1293, 1309, 1334, 1357, 1360, 1401, 1401, 1418, 1430, 1435, 1471, 1487, 1492, 1497, 1510, 1513, 1520, 1528, 1608, 1645, 1662, 1740, 1778, 2956, 3027, 3028, 3032, 3045, 3079, 3102, 3103, 3108, 3109, 3117, 3120, 3174, 3194, 3218, 3252, 3515
Zero-point energy: 728.5 kJ/mol
Entropy at 298.15 K (vibrations below 60 cm^-1 counted as 60): 533.3 J/(mol K)
Rotational constants (GHz): 1.083, 0.273, 0.229

CC(C)(C)c1cccc(NC(=O)CCN)c1, C13H20N2O:

Harmonic vibrations (cm^-1): 25, 34, 68, 74, 86, 128, 173, 195, 232, 233, 259, 274, 278, 303, 321, 335, 340, 354, 384, 388, 459, 473, 481, 520, 540, 628, 641, 685, 716, 735, 802, 819, 836, 862, 887, 890, 926, 928, 946, 946, 956, 962, 1000, 1002, 1015, 1040, 1051, 1054, 1100, 1111, 1148, 1156, 1192, 1243, 1245, 1246, 1273, 1304, 1315, 1320, 1345, 1357, 1382, 1399, 1400, 1428, 1429, 1451, 1469, 1487, 1490, 1494, 1507, 1512, 1520, 1525, 1533, 1610, 1647, 1657, 1660, 1748, 3018, 3027, 3028, 3032, 3035, 3084, 3102, 3102, 3107, 3108, 3117, 3119, 3123, 3179, 3187, 3196, 3258, 3436, 3502, 3588
Zero-point energy: 827.4 kJ/mol
Entropy at 298.15 K (vibrations below 60 cm^-1 counted as 60): 537.5 J/(mol K)
Rotational constants (GHz): 0.919, 0.273, 0.222